Conformers of C[Si](C)(C)c1cc(CS(N)(=O)=O)cc(Nc2nnon2)c1/C=N/O (computed, gas phase, atoms numbered as in the SMILES, hydrogens last, from a machine-learned potential, ±0.1 kcal/mol)

| conformer | shape | ΔE (kcal/mol) |
| --- | --- | --- |
| 1 | C1-Si2-C5-C6 118°; C6-C7-C8-S9 -80°; C7-C8-S9-N10 -62°; C8-S9-N10-H37 113°; C13-C14-N15-C16 -1°; hydrogen bond N15-H···N23 1.83 Å | 0.00 |
| 2 | C1-Si2-C5-C6 -119°; C6-C7-C8-S9 -78°; C7-C8-S9-N10 -178°; C8-S9-N10-H37 -119°; C13-C14-N15-C16 4°; hydrogen bond N15-H···N23 1.83 Å | 0.84 |
| 3 | C1-Si2-C5-C6 0°; C6-C7-C8-S9 95°; C7-C8-S9-N10 -61°; C8-S9-N10-H37 -122°; C13-C14-N15-C16 -4°; hydrogen bond N15-H···N23 1.83 Å | 0.89 |
| 4 | C1-Si2-C5-C6 0°; C6-C7-C8-S9 -78°; C7-C8-S9-N10 -60°; C8-S9-N10-H37 111°; C13-C14-N15-C16 2°; hydrogen bond N15-H···N23 1.81 Å | 2.75 |